Proton affinities (calculated, isolated molecules, 298.15 K, machine-learned potential, ±0.019 eV):

**CS(=O)C(Br)CO**

ion formed: atom, proton affinity (eV)
- CS(=[OH+])C(Br)CO: O, 9.118

**CCCC(=O)N(C)CC**

- CCCC(=[OH+])N(C)CC: O, 9.653

**CSSCCF**

- C[SH+]SCCF: S, 8.459
- CS[SH+]CCF: S, 8.266